## Calculated reaction thermochemistry (isolated molecules, 298.15 K, from a machine-learned potential, ±0.03 eV)

reaction	reaction enthalpy (eV)	Gibbs energy of reaction (eV)	log10 K
Nc1ccc(CC=CCCl)cc1 + hydrogen bromide (Br) = Nc1ccc(CCC(Br)CCl)cc1	-0.808	-0.299	5.1
Nc1ccc(CC=CCCl)cc1 + 1,3-butadiene (C=CC=C) = Nc1ccc(CC2CC=CCC2CCl)cc1	-1.748	-1.070	18.1
O=C(C=CCCc1ccccc1)OO + nitric acid (O[N+](=O)[O-]) = O=C(C=CCCc1cccc([N+](=O)[O-])c1)OO + water (O)	-1.295	-1.238	20.9
O=C(C=CCCc1ccccc1)OO + nitric acid (O[N+](=O)[O-]) = O=C(C=CCCc1ccccc1[N+](=O)[O-])OO + water (O)	-1.220	-1.133	19.2
O=C(O)C=CCBr = C=CCBr + carbon dioxide (O=C=O)	-0.218	-0.672	11.4
O=C(O)C=CCBr + hydrogen bromide (Br) = O=C(O)C(Br)CCBr	-0.587	-0.103	1.7
O=C(O)C=CCC(=O)O + chlorine (ClCl) = O=C(O)C=CC(Cl)C(=O)O + hydrogen chloride (Cl)	-1.025	-0.999	16.9
O=C(O)C=CCC(=O)O + 1,3-butadiene (C=CC=C) = O=C(O)CC1CC=CCC1C(=O)O	-1.708	-1.053	17.8
O=C(O)C=CCC1CC1 + hydrogen ([H][H]) = O=C(O)CCCC1CC1	-1.188	-0.814	13.8
O=C(O)C=CCC1CC1 + hydrogen chloride (Cl) = O=C(O)C(Cl)CCC1CC1	-0.408	0.067	-1.1
O=C(O)C=CCCc1ccccc1 + bromine (BrBr) = O=C(O)C(Br)C(Br)CCc1ccccc1	-1.023	-0.508	8.6
O=C(O)C=CCCc1ccccc1 + water (O) = O=C(O)C(O)CCCc1ccccc1	-0.374	0.128	-2.2
O=C(O)C=CC[N+](=O)[O-] + hydrogen ([H][H]) = O=C(O)CCC[N+](=O)[O-]	-1.368	-0.989	16.7
O=C(O)C=CC[N+](=O)[O-] + bromine (BrBr) = O=C(O)C(Br)C(Br)C[N+](=O)[O-]	-0.981	-0.474	8.0
O=C(O)C=CCc1ccncc1 + hydrogen ([H][H]) = O=C(O)CCCc1ccncc1	-1.234	-0.842	14.2
O=C(O)C=CCc1ccncc1 + methane (C) = CC=CCc1ccncc1 + formic acid (O=CO)	0.437	0.340	-5.7